**Tautomeric equilibria (calculated, gas phase, 298.15 K, ±2 kJ/mol)**

tautomer A             tautomer B             ΔH (A to B) (kJ/mol)  ΔG (A to B) (kJ/mol)  B at equilibrium (%)
COP(=O)(OC)OCCCC(C)=O  C=C(O)CCCOP(=O)(OC)OC  43.1                  48.9                  <1
COP(=O)(OC)OCCCC(C)=O  COP(=O)(OC)OCCC=C(C)O  45.6                  50.2                  <1